## Enthalpies of isomers, calculated (isolated molecules, 298.15 K)

### C18H31F2N3O (±0.3 kcal/mol)

isomer,relative enthalpy (kcal/mol)
CN([C@H]1C[C@H]2NCN[C@H]2C[C@@H]1C(F)F)[C@H]1OCC[C@@H]2CCCC[C@H]21,0.0
CN([C@H]1C[C@H]2NCN[C@H]2C[C@@H]1C(F)F)[C@@H]1OCC[C@H]2CCCC[C@@H]21,0.4
CN([C@H]1C[C@H]2NCN[C@@H]2C[C@H]1C(F)F)[C@H]1OCC[C@@H]2CCCC[C@H]21,4.4
CN([C@H]1C[C@H]2NCN[C@H]2C[C@H]1C(F)F)[C@@H]1OCC[C@H]2CCCC[C@H]21,4.6

### C12H19BN6O2S2 (±0.3 kcal/mol)

isomer,relative enthalpy (kcal/mol)
COB(O)[C@]1(/N=N/[C@@H]2CCC[C@H](/N=C/c3nnns3)C2)C[C@H]1S,0.0
COB(O)[C@]1(/N=N/[C@@H]2CCC[C@@H](/N=C/c3nnns3)C2)C[C@@H]1S,1.4
COB(O)[C@]1(/N=N/[C@@H]2CCC[C@@H](/N=C\c3nnns3)C2)C[C@@H]1S,4.4
COB(O)[C@]1(/N=N/[C@@H]2CCC[C@H](/N=C\c3nnns3)C2)C[C@@H]1S,8.5

### C17H23NO (±0.3 kcal/mol)

isomer,relative enthalpy (kcal/mol)
O=C(Cc1ccccc1)[C@H]1CN[C@@H]2CCCC[C@H]2C1,0.0
O=C(Cc1ccccc1)[C@H]1CN[C@H]2CCCC[C@@H]2C1,0.2
O=C(Cc1ccccc1)[C@H]1CN[C@@H]2CCCC[C@@H]2C1,1.7
O=C(Cc1ccccc1)[C@H]1CN[C@H]2CCCC[C@H]2C1,3.5

### C2H4BFO2 (±0.16 kcal/mol)

isomer,relative enthalpy (kcal/mol)
OB(O)/C=C\F,0.0
OB(O)/C=C/F,1.0

### C16H16O2 (±0.3 kcal/mol)

isomer,relative enthalpy (kcal/mol)
COc1ccc(/C(C)=C/Oc2ccccc2)cc1,0.0
COc1ccc(/C(C)=C\Oc2ccccc2)cc1,0.8

### C10H12O2 (±0.5 kcal/mol)

isomer,relative enthalpy (kcal/mol)
CC(C)(C(=O)O)c1ccccc1,0.0
OCc1cc(O)cc2c1CCC2,16.2
CCOc1ccccc1C(C)=O,23.6

### C13H12O2 (±0.7 kcal/mol)

isomer,relative enthalpy (kcal/mol)
COC(=O)c1ccc2cccc(C)c2c1,0.0
CC(=O)Oc1cccc2ccc(C)cc12,0.8
COc1cccc2ccc(C(C)=O)cc12,16.1
COc1ccc2cccc(C(C)=O)c2c1,18.6

### C11H13F2NOS (±0.7 kcal/mol)

isomer,relative enthalpy (kcal/mol)
CC(C)c1cc(/C(=C\O)C(F)F)ncc1S,0.0
C[C@H](c1ccc(N)s1)C1(C(F)(F)C=O)CC1,30.0
C/C(=C/C(F)F)c1ccccc1SCNO,45.7